Proton affinities of CC(C1CCCCCS1)N(O)C1CSCSC1, computed (isolated molecules, 298.15 K, from a machine-learned potential, ±0.03 eV)

ion formed	atom	proton affinity (eV)
CC(C1CCCCCS1)[NH+](O)C1CSCSC1	N	9.813
CC(C1CCCCC[SH+]1)N(O)C1CSCSC1	S	9.031
CC(C1CCCCCS1)N([OH2+])C1CSCSC1	O	8.786
CC(C1CCCCCS1)N(O)C1CSC[SH+]C1	S	8.708